# Bond dissociation enthalpies (calculated, gas phase, 298.15 K, some bonds left out, from a machine-learned potential, ±0.5 kcal/mol)

## OCC1CCCC(C2CC2)N1

| bond | radicals formed | bond dissociation enthalpy (kcal/mol) |
| --- | --- | --- |
| C-H | OCC1CCCC(C2[CH]C2)N1 + hydrogen atom, [H] | 109.5 |
| C-H | OCC1CCCC([C]2CC2)N1 + hydrogen atom, [H] | 107.2 |
| O-H | [O]CC1CCCC(C2CC2)N1 + hydrogen atom, [H] | 105.8 |
| C-H | OCC1CC[CH]C(C2CC2)N1 + hydrogen atom, [H] | 100.2 |
| C-H | OCC1[CH]CCC(C2CC2)N1 + hydrogen atom, [H] | 99.7 |
| C-H | OCC1C[CH]CC(C2CC2)N1 + hydrogen atom, [H] | 98.5 |
| C-O | hydroxyl radical, [OH] + [CH2]C1CCCC(C2CC2)N1 | 95.5 |
| N-H | OCC1CCCC(C2CC2)[N]1 + hydrogen atom, [H] | 94.7 |
| C-H | O[CH]C1CCCC(C2CC2)N1 + hydrogen atom, [H] | 93.5 |
| C-C | OCC1CCC[CH]N1 + [CH]1CC1 | 93.0 |
| C-H | OC[C]1CCCC(C2CC2)N1 + hydrogen atom, [H] | 91.3 |
| C-H | OCC1CCC[C](C2CC2)N1 + hydrogen atom, [H] | 90.8 |
| C-C | [CH2]O + [CH]1CCCC(C2CC2)N1 | 81.2 |

## N#CC(O)(CO)c1ccccc1

| bond | radicals formed | bond dissociation enthalpy (kcal/mol) |
| --- | --- | --- |
| C-H | N#CC(O)(CO)c1[c]cccc1 + hydrogen atom, [H] | 113.1 |
| C-H | N#CC(O)(CO)c1cc[c]cc1 + hydrogen atom, [H] | 113.1 |
| C-H | N#CC(O)(CO)c1c[c]ccc1 + hydrogen atom, [H] | 112.9 |
| O-H | N#CC([O])(CO)c1ccccc1 + hydrogen atom, [H] | 110.3 |
| O-H | N#CC(O)(C[O])c1ccccc1 + hydrogen atom, [H] | 107.6 |
| C-C | [C]#N + OC[C](O)c1ccccc1 | 104.7 |
| C-O | [CH2]C(O)(C#N)c1ccccc1 + hydroxyl radical, [OH] | 98.8 |
| C-H | N#CC(O)([CH]O)c1ccccc1 + hydrogen atom, [H] | 97.1 |
| C-C | N#C[C](O)CO + phenyl radical, [c]1ccccc1 | 92.3 |
| C-O | N#C[C](CO)c1ccccc1 + hydroxyl radical, [OH] | 79.7 |
| C-C | N#C[C](O)c1ccccc1 + [CH2]O | 67.9 |

## O=CN1CCC(C(=O)O)C1

| bond | radicals formed | bond dissociation enthalpy (kcal/mol) |
| --- | --- | --- |
| O-H | [O]C(=O)C1CCN(C=O)C1 + hydrogen atom, [H] | 110.0 |
| C-O | O=[C]C1CCN(C=O)C1 + hydroxyl radical, [OH] | 109.7 |
| C-H | O=CN1C[CH]C(C(=O)O)C1 + hydrogen atom, [H] | 99.9 |
| C-H | O=[C]N1CCC(C(=O)O)C1 + hydrogen atom, [H] | 94.0 |
| C-H | O=CN1[CH]CC(C(=O)O)C1 + hydrogen atom, [H] | 92.0 |
| C-N | formyl radical, [CH]=O + O=C(O)C1CC[N]C1 | 91.2 |
| C-H | O=CN1CC[C](C(=O)O)C1 + hydrogen atom, [H] | 91.0 |
| C-H | O=CN1[CH]C(C(=O)O)CC1 + hydrogen atom, [H] | 90.9 |
| C-C | O=CN1C[CH]CC1 + O=[C]O | 90.4 |

## CSCC(C)(C)S

| bond | radicals formed | bond dissociation enthalpy (kcal/mol) |
| --- | --- | --- |
| C-H | [CH2]C(C)(S)CSC + hydrogen atom, [H] | 100.9 |
| C-H | [CH2]SCC(C)(C)S + hydrogen atom, [H] | 93.8 |
| C-H | CS[CH]C(C)(C)S + hydrogen atom, [H] | 91.8 |
| S-H | CSCC(C)(C)[S] + hydrogen atom, [H] | 88.2 |
| C-C | CSC[C](C)S + methyl radical, [CH3] | 81.4 |
| C-C | [CH2]SC + C[C](C)S | 75.7 |
| C-S | methyl radical, [CH3] + CC(C)(S)C[S] | 72.8 |
| C-S | C[S] + [CH2]C(C)(C)S | 72.1 |
| C-S | CSC[C](C)C + sulfanyl radical, [SH] | 71.8 |

## COC(=O)c1cc(F)cnc1[N+](=O)[O-]

| bond | radicals formed | bond dissociation enthalpy (kcal/mol) |
| --- | --- | --- |
| C-F | COC(=O)c1c[c]cnc1[N+](=O)[O-] + fluorine atom, [F] | 125.3 |
| C-H | COC(=O)c1[c]c(F)cnc1[N+](=O)[O-] + hydrogen atom, [H] | 117.7 |
| C-H | COC(=O)c1cc(F)[c]nc1[N+](=O)[O-] + hydrogen atom, [H] | 110.6 |
| C-C | CO[C]=O + O=[N+]([O-])c1[c]cc(F)cn1 | 103.7 |
| C-O | methoxy radical, C[O] + O=[C]c1cc(F)cnc1[N+](=O)[O-] | 103.0 |
| C-H | [CH2]OC(=O)c1cc(F)cnc1[N+](=O)[O-] + hydrogen atom, [H] | 100.2 |
| C-O | methyl radical, [CH3] + [O]C(=O)c1cc(F)cnc1[N+](=O)[O-] | 91.7 |
| C-N | COC(=O)c1[c]ncc(F)c1 + O=[N+][O-] | 62.0 |

## CS(=O)(=O)N1CCN(CO)CC1

| bond | radicals formed | bond dissociation enthalpy (kcal/mol) |
| --- | --- | --- |
| O-H | CS(=O)(=O)N1CCN(C[O])CC1 + hydrogen atom, [H] | 105.8 |
| C-H | [CH2]S(=O)(=O)N1CCN(CO)CC1 + hydrogen atom, [H] | 103.5 |
| C-H | CS(=O)(=O)N1CCN([CH]O)CC1 + hydrogen atom, [H] | 95.5 |
| C-H | CS(=O)(=O)N1C[CH]N(CO)CC1 + hydrogen atom, [H] | 94.2 |
| C-O | [CH2]N1CCN(S(C)(=O)=O)CC1 + hydroxyl radical, [OH] | 91.4 |
| C-N | CS(=O)(=O)N1CC[N]CC1 + [CH2]O | 83.4 |
| C-S | methyl radical, [CH3] + O=[S](=O)N1CCN(CO)CC1 | 73.8 |
| N-S | C[S](=O)=O + OCN1CC[N]CC1 | 72.8 |

## CC(C)COC(=O)c1cccc(C=O)c1

| bond | radicals formed | bond dissociation enthalpy (kcal/mol) |
| --- | --- | --- |
| C-H | CC(C)COC(=O)c1[c]c(C=O)ccc1 + hydrogen atom, [H] | 114.3 |
| C-H | CC(C)COC(=O)c1[c]ccc(C=O)c1 + hydrogen atom, [H] | 113.8 |
| C-H | CC(C)COC(=O)c1cc[c]c(C=O)c1 + hydrogen atom, [H] | 113.6 |
| C-H | CC(C)COC(=O)c1c[c]cc(C=O)c1 + hydrogen atom, [H] | 113.1 |
| C-C | CC(C)CO[C]=O + O=Cc1c[c]ccc1 | 107.3 |
| C-H | [CH2]C(C)COC(=O)c1cccc(C=O)c1 + hydrogen atom, [H] | 101.9 |
| C-O | CC(C)C[O] + O=[C]c1cccc(C=O)c1 | 101.1 |
| C-C | CC(C)COC(=O)c1c[c]ccc1 + formyl radical, [CH]=O | 99.0 |
| C-H | CC(C)[CH]OC(=O)c1cccc(C=O)c1 + hydrogen atom, [H] | 98.5 |
| C-H | C[C](C)COC(=O)c1cccc(C=O)c1 + hydrogen atom, [H] | 97.0 |
| C-O | [CH2]C(C)C + [O]C(=O)c1cccc(C=O)c1 | 91.2 |
| C-H | CC(C)COC(=O)c1cccc([C]=O)c1 + hydrogen atom, [H] | 91.2 |
| C-C | methyl radical, [CH3] + C[CH]COC(=O)c1cccc(C=O)c1 | 89.2 |
| C-C | isopropyl radical, C[CH]C + [CH2]OC(=O)c1cccc(C=O)c1 | 88.6 |

## COC(=O)c1cccc(C=CCNC(C)=O)c1

| bond | radicals formed | bond dissociation enthalpy (kcal/mol) |
| --- | --- | --- |
| C-C | COC(=O)c1c[c]ccc1 + [CH]=CCNC(C)=O | 117.1 |
| C-H | COC(=O)c1[c]ccc(C=CCNC(C)=O)c1 + hydrogen atom, [H] | 114.0 |
| C-H | COC(=O)c1[c]c(C=CCNC(C)=O)ccc1 + hydrogen atom, [H] | 113.3 |
| C-H | COC(=O)c1c[c]cc(C=CCNC(C)=O)c1 + hydrogen atom, [H] | 112.9 |
| C-H | COC(=O)c1cc[c]c(C=CCNC(C)=O)c1 + hydrogen atom, [H] | 112.4 |
| C-H | COC(=O)c1cccc(C=[C]CNC(C)=O)c1 + hydrogen atom, [H] | 109.5 |
| N-H | COC(=O)c1cccc(C=CC[N]C(C)=O)c1 + hydrogen atom, [H] | 108.2 |
| C-C | CO[C]=O + CC(=O)NCC=Cc1c[c]ccc1 | 107.9 |
| C-H | COC(=O)c1cccc([C]=CCNC(C)=O)c1 + hydrogen atom, [H] | 104.6 |
| C-O | methoxy radical, C[O] + CC(=O)NCC=Cc1cccc([C]=O)c1 | 100.6 |
| C-H | [CH2]OC(=O)c1cccc(C=CCNC(C)=O)c1 + hydrogen atom, [H] | 99.2 |
| C-H | [CH2]C(=O)NCC=Cc1cccc(C(=O)OC)c1 + hydrogen atom, [H] | 99.0 |
| C-N | COC(=O)c1cccc(C=CC[NH])c1 + acetyl radical, C[C]=O | 96.4 |
| C-C | [CH]=Cc1cccc(C(=O)OC)c1 + [CH2]NC(C)=O | 94.5 |
| C-C | COC(=O)c1cccc(C=CCN[C]=O)c1 + methyl radical, [CH3] | 88.3 |
| C-O | methyl radical, [CH3] + CC(=O)NCC=Cc1cccc(C([O])=O)c1 | 87.6 |
| C-N | [CH2]C=Cc1cccc(C(=O)OC)c1 + CC([NH])=O | 76.5 |
| C-H | COC(=O)c1cccc(C=C[CH]NC(C)=O)c1 + hydrogen atom, [H] | 75.7 |